Reaction enthalpies from bond strengths (computed, gas phase, 298.15 K, bond dissociation enthalpies in kJ/mol, ±2 kJ/mol):

C=C(C)C(=O)CC=O + F (hydrogen fluoride) → O=CCF + C=C(C)C=O; broken C-C in C=C(C)C(=O)CC=O 314.6, F-H in F (hydrogen fluoride) 570.3; formed C-F in O=CCF 428.0, C-H in C=C(C)C=O 381.3; ΔH 884.9 - 809.3 = 75.6 kJ/mol

CC(=O)Oc1ccnc(Br)n1 + Br (hydrogen bromide) → CC(=O)Br + Oc1ccnc(Br)n1; broken C-O in CC(=O)Oc1ccnc(Br)n1 360.0, Br-H in Br (hydrogen bromide) 364.7; formed C-Br in CC(=O)Br 290.0, O-H in Oc1ccnc(Br)n1 436.8; ΔH 724.7 - 726.8 = -2.1 kJ/mol